**Calculated vibrations of C#Cc1ccc(C(N)=O)[nH]1, C7H6N2O (gas phase, harmonic)**

Frequencies (harmonic, cm-1): 62, 112, 121, 186, 208, 211, 372, 435, 480, 510, 549, 583, 596, 609, 635, 679, 683, 686, 765, 801, 871, 984, 1005, 1066, 1092, 1156, 1263, 1288, 1396, 1425, 1481, 1511, 1595, 1631, 1741, 2172, 3246, 3268, 3462, 3615, 3642, 3752
Zero-point energy: 310.7 kJ/mol
Entropy at 298.15 K (vibrations below 60 cm^-1 counted as 60): 396.9 J/(mol K)
Rotational constants (GHz): 3.659, 0.788, 0.648